## Computed conformers (gas phase, atoms numbered as in the SMILES, hydrogens last, ±0.1 kcal/mol)

### NN[C@H]1SC[C@@H](NO/C=N\O)S1

conformer: shape | energy above the lowest (kcal/mol)
1: H13-N1-N2-C3 88°; N1-N2-C3-S4 177°; C5-C6-N7-O8 -58°; C6-N7-O8-C9 -118°; N7-O8-C9-N10 174° | 0.00
2: H13-N1-N2-C3 -74°; N1-N2-C3-S4 -49°; C5-C6-N7-O8 67°; C6-N7-O8-C9 -118°; N7-O8-C9-N10 163° | 1.57
3: H13-N1-N2-C3 -37°; N1-N2-C3-S4 -68°; C5-C6-N7-O8 -77°; C6-N7-O8-C9 119°; N7-O8-C9-N10 -173° | 2.96
4: H13-N1-N2-C3 -165°; N1-N2-C3-S4 -62°; C5-C6-N7-O8 -87°; C6-N7-O8-C9 122°; N7-O8-C9-N10 -176° | 3.17
5: H13-N1-N2-C3 31°; N1-N2-C3-S4 -50°; C5-C6-N7-O8 54°; C6-N7-O8-C9 119°; N7-O8-C9-N10 -175° | 3.24

### O=C(O)CS(=O)(=O)c1ccc(CC[C@H]2CCCN2)s1

1: O1-C2-O3-H20 2°; O1-C2-C4-S5 -81°; C2-C4-S5-O6 178°; C4-S5-C8-C9 -98°; C10-C11-C12-C13 95° | 0.00
2: O1-C2-O3-H20 -174°; O1-C2-C4-S5 137°; C2-C4-S5-O6 -178°; C4-S5-C8-C9 89°; C10-C11-C12-C13 73°; hydrogen bond O3-H···O7 1.86 Å | 0.73
3: O1-C2-O3-H20 -2°; O1-C2-C4-S5 78°; C2-C4-S5-O6 44°; C4-S5-C8-C9 94°; C10-C11-C12-C13 -106° | 0.89
4: O1-C2-O3-H20 2°; O1-C2-C4-S5 -77°; C2-C4-S5-O6 -174°; C4-S5-C8-C9 -90°; C10-C11-C12-C13 -95° | 0.94
5: O1-C2-O3-H20 2°; O1-C2-C4-S5 -76°; C2-C4-S5-O6 -44°; C4-S5-C8-C9 -92°; C10-C11-C12-C13 -78° | 1.29

### C[C@H](S[C@H](N)P(C)C)c1cnc(/C(F)=N/OC#N)cn1

1: C1-C2-S3-C4 144°; C2-S3-C4-N5 59°; S3-C4-N5-H26 -62°; S3-C4-P6-C7 -68°; C1-C2-C9-C10 49° | 0.00
2: C1-C2-S3-C4 152°; C2-S3-C4-N5 56°; S3-C4-N5-H26 54°; S3-C4-P6-C7 -66°; C1-C2-C9-C10 62° | 0.04
3: C1-C2-S3-C4 176°; C2-S3-C4-N5 -143°; S3-C4-N5-H26 59°; S3-C4-P6-C7 179°; C1-C2-C9-C10 50° | 0.39
4: C1-C2-S3-C4 173°; C2-S3-C4-N5 -54°; S3-C4-N5-H26 178°; S3-C4-P6-C7 178°; C1-C2-C9-C10 -144° | 0.94
5: C1-C2-S3-C4 177°; C2-S3-C4-N5 -147°; S3-C4-N5-H26 -62°; S3-C4-P6-C7 178°; C1-C2-C9-C10 -133° | 2.69

### C[C@H](S[C@H](N)P(C)C)c1cnc(/C(F)=N\OC#N)cn1

1: C1-C2-S3-C4 176°; C2-S3-C4-N5 -57°; S3-C4-N5-H26 -60°; S3-C4-P6-C7 48°; C1-C2-C9-C10 -143° | 0.00
2: C1-C2-S3-C4 175°; C2-S3-C4-N5 78°; S3-C4-N5-H26 48°; S3-C4-P6-C7 -161°; C1-C2-C9-C10 -126° | 0.12
3: C1-C2-S3-C4 144°; C2-S3-C4-N5 60°; S3-C4-N5-H26 -62°; S3-C4-P6-C7 -168°; C1-C2-C9-C10 49° | 0.24
4: C1-C2-S3-C4 175°; C2-S3-C4-N5 -57°; S3-C4-N5-H26 -61°; S3-C4-P6-C7 -57°; C1-C2-C9-C10 -144° | 0.59
5: C1-C2-S3-C4 -78°; C2-S3-C4-N5 -86°; S3-C4-N5-H26 -172°; S3-C4-P6-C7 -59°; C1-C2-C9-C10 -158° | 1.25

### c1ccc2c(c1)NCCC[C@H]2CCc1ccncc1

1: C10-C11-C12-C13 -170°; C11-C12-C13-C14 56°; C12-C13-C14-C15 80° | 0.00
2: C10-C11-C12-C13 -168°; C11-C12-C13-C14 61°; C12-C13-C14-C15 -96° | 0.02
3: C10-C11-C12-C13 -67°; C11-C12-C13-C14 -59°; C12-C13-C14-C15 -71° | 0.71
4: C10-C11-C12-C13 -167°; C11-C12-C13-C14 180°; C12-C13-C14-C15 92° | 0.71
5: C10-C11-C12-C13 -66°; C11-C12-C13-C14 -55°; C12-C13-C14-C15 109° | 0.72

### NC/C=C\[C@H](O)OC(F)(F)F

1: H12-N1-C2-C3 177°; N1-C2-C3-C4 -65°; C3-C4-C5-O6 63°; C4-C5-O6-H19 -44°; C4-C5-O7-C8 -144°; hydrogen bond O6-H···N1 1.82 Å | 0.00
2: H12-N1-C2-C3 -65°; N1-C2-C3-C4 -65°; C3-C4-C5-O6 63°; C4-C5-O6-H19 -44°; C4-C5-O7-C8 -100°; hydrogen bond O6-H···N1 1.81 Å | 0.54
3: H12-N1-C2-C3 -62°; N1-C2-C3-C4 -102°; C3-C4-C5-O6 -174°; C4-C5-O6-H19 173°; C4-C5-O7-C8 -157° | 3.27
4: H12-N1-C2-C3 -175°; N1-C2-C3-C4 -125°; C3-C4-C5-O6 -131°; C4-C5-O6-H19 175°; C4-C5-O7-C8 -149° | 3.44
5: H12-N1-C2-C3 -69°; N1-C2-C3-C4 -12°; C3-C4-C5-O6 -134°; C4-C5-O6-H19 171°; C4-C5-O7-C8 -153° | 3.56